## Computed bonds broken and formed (gas phase, 298.15 K, bond dissociation enthalpies in kJ/mol, machine-learned potential, ±1.8 kJ/mol)

[SiH3]C1C=CC1 + CCl -> C + [SiH3]C1C=CC1Cl: ΔH -26.7 kJ/mol
  broken: H-C in [SiH3]C1C=CC1 377.8, C-Cl in CCl 349.7
  formed: H-C in C 438.0, C-Cl in [SiH3]C1C=CC1Cl 316.2